Calculated torsional profiles of [O-][N+]#CCCO (isolated molecules, the rest relaxed at each angle, atoms numbered as in the SMILES, hydrogens last, ±0.4 kJ/mol)

C3-C4-C5-O6 angle (degrees)  relative energy (kJ/mol)
0                            22
30                           11
60                           0
90                           7
120                          17
150                          10
180                          3
210                          10
240                          17
270                          7
300                          0
330                          11